# Conformers (computed, gas phase, atoms numbered as in the SMILES, hydrogens last, ±0.4 kJ/mol)

## CS[C@H]1CCC[C@@H](C(C)C)C1(Cl)Cl

| conformer | shape | ΔE (kJ/mol) |
| --- | --- | --- |
| 1 | C1-S2-C3-C4 130°; C6-C7-C8-C9 34°; S2 on C3 equatorial; C8 on C7 equatorial; Cl12 on C11 equatorial; Cl13 on C11 axial | 0.00 |
| 2 | C1-S2-C3-C4 -35°; C6-C7-C8-C9 30°; S2 on C3 equatorial; C8 on C7 equatorial; Cl12 on C11 equatorial; Cl13 on C11 axial | 1.66 |
| 3 | C1-S2-C3-C4 84°; C6-C7-C8-C9 33°; S2 on C3 equatorial; C8 on C7 equatorial; Cl12 on C11 equatorial; Cl13 on C11 axial | 1.89 |
| 4 | C1-S2-C3-C4 128°; C6-C7-C8-C9 161°; S2 on C3 equatorial; C8 on C7 equatorial; Cl12 on C11 equatorial; Cl13 on C11 axial | 11.26 |
| 5 | C1-S2-C3-C4 93°; C6-C7-C8-C9 163°; S2 on C3 equatorial; C8 on C7 equatorial; Cl12 on C11 axial; Cl13 on C11 equatorial | 13.06 |

## C[C@H]1CSC[C@]2(Oc3cocc3F)CNCC[C@H]12

| conformer | shape | ΔE (kJ/mol) |
| --- | --- | --- |
| 1 | C5-C6-O7-C8 -56°; C6-O7-C8-C9 -89° | 0.00 |
| 2 | C5-C6-O7-C8 -44°; C6-O7-C8-C9 -40° | 3.06 |
| 3 | C5-C6-O7-C8 -174°; C6-O7-C8-C9 -96° | 6.84 |
| 4 | C5-C6-O7-C8 -65°; C6-O7-C8-C9 -81° | 10.00 |

## C[C@H]1CSC[C@]2(Oc3cocc3F)CNCC[C@@H]12

| conformer | shape | ΔE (kJ/mol) |
| --- | --- | --- |
| 1 | C5-C6-O7-C8 -51°; C6-O7-C8-C9 96°; C1 on C2 axial; O7 on C6 axial; C14 on C6 equatorial; C17 on C18 equatorial; C5 on C6 equatorial; O7 on C6 axial; C2 on C18 equatorial | 0.00 |
| 2 | C5-C6-O7-C8 -70°; C6-O7-C8-C9 -109°; C1 on C2 axial; O7 on C6 axial; C14 on C6 equatorial; C17 on C18 equatorial; C5 on C6 equatorial; O7 on C6 axial; C2 on C18 equatorial | 12.17 |
| 3 | C5-C6-O7-C8 -56°; C6-O7-C8-C9 87° | 22.18 |
| 4 | C5-C6-O7-C8 -63°; C6-O7-C8-C9 11° | 24.59 |